# Enthalpies of isomers (calculated, gas phase, 298.15 K)

## C4H7BrO (±0.7 kJ/mol)

isomer: enthalpy above the lowest of these (kJ/mol)
CO/C=C(/C)Br: 0.0
CO/C=C(\C)Br: 0.5

## C5H8F3NO (±0.8 kJ/mol)

OCC[C@H]1N[C@@H]1C(F)(F)F: 0.0
OCC[C@H]1N[C@H]1C(F)(F)F: 12.4

## C9H16O2 (±2 kJ/mol)

C=C(C)[C@H](O)CC(=O)CCC: 0.0
COC(=O)[C@H](C)CCC1CC1: 7.9

## C7H14O (±1.5 kJ/mol)

CC(=O)CC(C)(C)C: 0.0
CCC(=O)CC(C)C: 4.5
CCCCCC(C)=O: 11.9
CCCCCCC=O: 44.9
C=CC[C@H](C)CCO: 94.8
CC[C@H](O)CC1CC1: 105.0
C=C(C)CCCOC: 122.7
OCCCCC1CC1: 126.0
C=CC[C@H](C)COC: 130.6
CCC/C=C/COC: 133.2
CCCCC[C@H]1CO1: 135.7
COCCCC1CC1: 161.9

## C9H10 (±1.7 kJ/mol)

c1ccc2c(c1)CCC2: 0.0
C#CC(=C)/C=C/C(=C)C: 307.7
C#CC1=C[C@H](CC=C)C1: 378.8
C#CC1=C[C@H](C2CC2)C1: 404.6
C#CCC#CCCC=C: 418.0

## C12H10ClNOS (±1.1 kJ/mol)

O/N=C(/Cc1ccc(Cl)cc1)c1cccs1: 0.0
O/N=C(\Cc1ccc(Cl)cc1)c1cccs1: 0.1

## C7H13NO4S2 (±1 kJ/mol)

CS[C@H]1C[C@@H]([N+](=O)[O-])C[C@@H]1S(C)(=O)=O: 0.0
CS[C@H]1C[C@H]([N+](=O)[O-])C[C@@H]1S(C)(=O)=O: 4.4
CS[C@H]1C[C@H]([N+](=O)[O-])C[C@H]1S(C)(=O)=O: 9.8
CS[C@H]1C[C@@H]([N+](=O)[O-])C[C@H]1S(C)(=O)=O: 18.2

## C12H11NO2 (±1 kJ/mol)

C#CCCOC(=O)/C=C/c1ccncc1: 0.0
C#CCCOC(=O)/C=C\c1ccncc1: 17.3